**Calculated reaction energies (gas phase, 298.15 K, ±0.4 to 1 kcal/mol)**

reaction: ΔH (kcal/mol); ΔG (kcal/mol)
- C#CC1C=N1 + C (methane) -> C#C (acetylene) + CC1C=N1: 5.5; 5.4
- C#CC1C=N1 + ClCl (chlorine) -> C#CC1(Cl)C=N1 + Cl (hydrogen chloride): -27.6; -27.1
- C#CC1C=N1 + [H][H] (hydrogen) -> C#CC1CN1: -35.0; -25.9
- C#CC1C=N1 + [H][H] (hydrogen) -> C=CC1C=N1: -42.9; -34.0
- N#Cc1ccc(CNC(=O)CN)cc1 + ClCl (chlorine) -> N#Cc1ccc(CNC(=O)CN)c(Cl)c1 + Cl (hydrogen chloride): -29.1; -28.3
- N#Cc1ccc(CNC(=O)CN)cc1 + ClCl (chlorine) -> N#Cc1ccc(CNC(=O)CN)cc1Cl + Cl (hydrogen chloride): -27.4; -26.7
- N#Cc1ccc(CNC(=O)CN)cc1 + O (water) -> N#Cc1ccc(CN)cc1 + NCC(=O)O (glycine): 7.8; 5.4
- N#Cc1ccc(CNC(=O)CN)cc1 + ClCl (chlorine) -> N#Cc1ccc(C(Cl)NC(=O)CN)cc1 + Cl (hydrogen chloride): -28.8; -28.4
- O=C1CCCC1CCO + ClCl (chlorine) -> O=C1C(Cl)CCC1CCO + Cl (hydrogen chloride): -27.3; -26.3
- O=C1CCCC1CCO + C (methane) -> CCC1CCCC1=O + CO (methanol): 7.3; 4.5
- O=C1CCCC1CCO + O (water) -> OCCC1CCCC1(O)O: -5.4; 6.8
- O=C1CCCC1CCO + C#N (hydrogen cyanide) -> N#CC1(O)CCCC1CCO: -12.7; -1.3
- Fc1ccc(NC(=S)NC(F)F)cc1 + O[N+](=O)[O-] (nitric acid) -> O=[N+]([O-])c1cc(NC(=S)NC(F)F)ccc1F + O (water): -20.8; -19.1
- Fc1ccc(NC(=S)NC(F)F)cc1 + ClCl (chlorine) -> Fc1ccc(NC(=S)NC(F)F)cc1Cl + Cl (hydrogen chloride): -25.7; -24.9
- Fc1ccc(NC(=S)NC(F)F)cc1 + ClCl (chlorine) -> Fc1ccc(NC(=S)NC(F)(F)Cl)cc1 + Cl (hydrogen chloride): -23.9; -22.1
- Fc1ccc(NC(=S)NC(F)F)cc1 + ClCl (chlorine) -> Fc1ccc(NC(=S)NC(F)F)c(Cl)c1 + Cl (hydrogen chloride): -27.5; -26.7
- FC(F)(F)c1cnccc1S + ClCl (chlorine) -> FC(F)(F)c1cncc(Cl)c1S + Cl (hydrogen chloride): -27.4; -26.6
- FC(F)(F)c1cnccc1S + ClCl (chlorine) -> FC(F)(F)c1c(S)ccnc1Cl + Cl (hydrogen chloride): -24.6; -23.4
- FC(F)(F)c1cnccc1S + C (methane) -> Cc1cnccc1S + FC(F)F (fluoroform): 1.8; -0.3
- FC(F)(F)c1cnccc1S + O[N+](=O)[O-] (nitric acid) -> O=[N+]([O-])c1nccc(S)c1C(F)(F)F + O (water): -20.0; -18.4
- CONC1CCC2NCc3[nH]nnc3C21CN + ClCl (chlorine) -> CONC1CCC2NCc3[nH]nnc3C21C(N)Cl + Cl (hydrogen chloride): -32.4; -31.8
- CONC1CCC2NCc3[nH]nnc3C21CN + ClCl (chlorine) -> CONC1CCC2(Cl)NCc3[nH]nnc3C12CN + Cl (hydrogen chloride): -32.4; -32.2
- CONC1CCC2NCc3[nH]nnc3C21CN + C (methane) -> CN (methylamine) + CONC1CCC2NCc3[nH]nnc3C21C: 6.0; 3.0
- CSc1cccnc1 (3-methylthiopyridine) + O[N+](=O)[O-] (nitric acid) -> CSc1cnccc1[N+](=O)[O-] + O (water): -23.8; -22.6
- CSc1cccnc1 (3-methylthiopyridine) + O[N+](=O)[O-] (nitric acid) -> CSc1cncc([N+](=O)[O-])c1 + O (water): -28.6; -27.2
- CSc1cccnc1 (3-methylthiopyridine) + ClCl (chlorine) -> CSc1ccc(Cl)nc1 + Cl (hydrogen chloride): -30.6; -30.1
- CSc1cccnc1 (3-methylthiopyridine) + ClCl (chlorine) -> CSc1cccnc1Cl + Cl (hydrogen chloride): -29.4; -28.9
- CCC(N)CN(C)C + ClCl (chlorine) -> CCC(N)(Cl)CN(C)C + Cl (hydrogen chloride): -36.0; -35.1
- CCC(N)CN(C)C + C (methane) -> CCC(C)N + CN(C)C (trimethylamine): 4.8; 3.3
- CCC(N)CN(C)C + ClCl (chlorine) -> CCC(N)CN(C)CCl + Cl (hydrogen chloride): -33.7; -33.6
- N#CC1CCCC1OO + ClCl (chlorine) -> N#CC1(Cl)CCCC1OO + Cl (hydrogen chloride): -24.4; -23.6
- N#CC1CCCC1OO + [H][H] (hydrogen) -> N#CC1CCCC1O + O (water): -75.6; -77.9
- N#CC1CCCC1OO + ClCl (chlorine) -> N#CC1CCCC1(Cl)OO + Cl (hydrogen chloride): -31.5; -30.5
- N#CC1CCCC1OO -> N#CC1CCCC1=O + O (water): -59.3; -70.3
- CC(C)c1ccc(N)cn1 + O[N+](=O)[O-] (nitric acid) -> CC(C)c1cc([N+](=O)[O-])c(N)cn1 + O (water): -30.9; -29.2
- CC(C)c1ccc(N)cn1 + ClCl (chlorine) -> CC(C)c1ccc(N)c(Cl)n1 + Cl (hydrogen chloride): -32.9; -32.1
- CC(C)c1ccc(N)cn1 + C (methane) -> CC (ethane) + CCc1ccc(N)cn1: 4.3; 3.1
- BrCOCC1CO1 + ClCl (chlorine) -> ClC1OC1COCBr + Cl (hydrogen chloride): -30.0; -29.4
- BrCOCC1CO1 + O (water) -> OCC(O)COCBr: -23.9; -12.8
- BrCOCC1CO1 + C (methane) -> CC1CO1 (methyloxirane) + COCBr: 3.9; 1.6
- BrCOCC1CO1 + ClCl (chlorine) -> ClC(Br)OCC1CO1 + Cl (hydrogen chloride): -27.3; -26.8
- N#CCCC(F)F + ClCl (chlorine) -> N#CC(Cl)CC(F)F + Cl (hydrogen chloride): -22.7; -22.1
- N#CCCC(F)F + O (water) -> NC(=O)CCC(F)F: -19.1; -8.0
- N#CCCC(F)F + C (methane) -> C#N (hydrogen cyanide) + CCCC(F)F: 8.5; 8.1
- N#CCCC(F)F + C (methane) -> CC(F)F + CCC#N: 0.6; -1.2